# Electron affinities of radicals, calculated (isolated molecules, 298.15 K, from a machine-learned potential, ±3 kJ/mol)

| radical | anion | electron affinity (kJ/mol) |
| --- | --- | --- |
| CCOc1c(C)cc(NS(=O)(=O)c2cccc(NO)c2)nc1N[NH] | CCOc1c(C)cc(NS(=O)(=O)c2cccc(NO)c2)nc1N[NH-] | 111 |
| CCOc1c(C)cc(NS(=O)(=O)c2cccc(N[O])c2)nc1NN | CCOc1c(C)cc(NS(=O)(=O)c2cccc(N[O-])c2)nc1NN | 186 |
| CCOc1c(C(=O)NC2=CC=C[N]2)n[nH]c1NC | CCOc1c(C(=O)Nc2ccc[n-]2)n[nH]c1NC | 192 |
| CCOc1c(C(=O)Nc2ccc[nH]2)n[nH]c1[N]C | CCOc1c(C(=O)Nc2ccc[nH]2)n[nH]c1[N-]C | 193 |
| CCOc1c(C)cc(NS(=O)(=O)c2cccc([N]O)c2)nc1NN | CCOc1c(C)cc(NS(=O)(=O)c2cccc([N-]O)c2)nc1NN | 210 |
| CCOc1c(C)cc(NS(=O)(=O)c2cccc(NO)c2)nc1[N]N | CCOc1c(C)cc(NS(=O)(=O)c2cccc(NO)c2)nc1[N-]N | 214 |
| CCOc1c(C(=O)[N]c2ccc[nH]2)n[nH]c1NC | CCOc1c(C(=O)[N-]c2ccc[nH]2)n[nH]c1NC | 224 |
| CCOC1=C(NC)[N]N=C1C(=O)Nc1ccc[nH]1 | CCOc1c(C(=O)Nc2ccc[nH]2)n[n-]c1NC | 258 |
| CCOc1[nH]ncc1[N]S(=O)(=O)c1nc(Cl)ccc1C | CCOc1[nH]ncc1[N-]S(=O)(=O)c1nc(Cl)ccc1C | 278 |
| CCOC1=C(NS(=O)(=O)c2nc(Cl)ccc2C)C=N[N]1 | CCOc1[n-]ncc1NS(=O)(=O)c1nc(Cl)ccc1C | 299 |
| CCOc1c(C)cc([N]S(=O)(=O)c2cccc(NO)c2)nc1NN | CCOc1c(C)cc([N-]S(=O)(=O)c2cccc(NO)c2)nc1NN | 299 |